A distorted molecule: computed positions (Å), relaxed positions (Å), forces (eV/Å, ±0.009) and work on the way back, half of force times distance (eV); atoms in the order of the SMILES, hydrogens last

# C[Si](C)(C)[C@@H](O)/C=C\O

atom x y z x0 y0 z0 Fx Fy Fz work
C1 -0.927 1.228 2.072 -0.892 1.213 2.095 3.638 -1.554 1.232 0.089
Si2 0.147 0.608 0.629 0.137 0.614 0.659 -0.779 0.548 1.078 0.022
C3 -0.109 1.756 -0.795 -0.075 1.732 -0.817 1.393 -0.090 -0.941 0.035
C4 1.930 0.487 1.163 1.934 0.480 1.142 -0.244 -0.505 -0.006 0.001
C5 -0.454 -1.118 0.199 -0.453 -1.134 0.191 -0.527 -0.992 -0.383 0.009
O6 -1.851 -1.038 -0.250 -1.835 -1.011 -0.232 0.519 0.707 0.251 0.016
C7 0.388 -1.790 -0.844 0.404 -1.766 -0.863 0.179 0.056 -1.668 0.018
C8 0.188 -1.671 -2.201 0.206 -1.651 -2.183 1.484 -0.561 2.319 0.029
O9 -0.771 -0.973 -2.779 -0.806 -0.977 -2.783 -0.529 0.338 -1.304 0.011
H10 -0.633 2.224 2.354 -0.625 2.235 2.371 0.089 0.431 0.215 0.005
H11 -1.914 1.197 1.861 -1.951 1.197 1.836 -3.211 0.001 -0.827 0.070
H12 -0.765 0.536 2.961 -0.749 0.583 2.974 -0.104 0.885 -0.898 0.014
H13 0.356 2.735 -0.585 0.326 2.725 -0.605 -0.428 -0.283 -0.022 0.008
H14 -1.146 1.861 -1.076 -1.129 1.846 -1.072 -0.284 0.166 0.044 -0.004
H15 0.440 1.357 -1.682 0.443 1.337 -1.691 -0.429 0.259 0.493 -0.005
H16 2.307 1.445 1.478 2.318 1.445 1.476 0.120 0.404 0.212 0.000
H17 2.067 -0.233 1.983 2.075 -0.230 1.959 -0.078 0.225 -0.201 0.002
H18 2.534 0.161 0.328 2.542 0.151 0.299 0.232 -0.136 -0.203 0.005
H19 -0.413 -1.749 1.102 -0.414 -1.749 1.097 -0.062 0.267 -0.035 0.000
H20 -2.177 -1.926 -0.368 -2.185 -1.901 -0.334 -0.016 -0.439 0.017 -0.005
H21 1.265 -2.349 -0.520 1.267 -2.334 -0.541 -0.259 0.082 -0.101 0.001
H22 0.889 -2.109 -2.904 0.867 -2.116 -2.900 -0.193 -0.054 0.084 0.002
H23 -1.389 -0.694 -2.111 -1.408 -0.686 -2.080 -0.510 0.246 0.648 0.016

Sum of the work: 0.340 eV. Energy above the relaxed shape: 0.333 eV